**Reaction enthalpies from bond strengths, computed (gas phase, 298.15 K, bond dissociation enthalpies in kJ/mol, from a machine-learned potential, ±2 kJ/mol)**

CN(C)CC(O)CC[N+](=O)[O-] + hydrogen chloride, Cl -> CN(CCl)CC(O)CC[N+](=O)[O-] + hydrogen, [H][H]; broken C-H in CN(C)CC(O)CC[N+](=O)[O-] 405, Cl-H in hydrogen chloride, Cl 431; formed C-Cl in CN(CCl)CC(O)CC[N+](=O)[O-] 349, H-H in hydrogen, [H][H] 435; ΔH 836 - 784 = 52 kJ/mol